Reaction enthalpies from bond strengths (calculated, isolated molecules, 298.15 K, bond dissociation enthalpies in kcal/mol, from a machine-learned potential, ±0.5 kcal/mol)

CON1CCN(F)CC1 + chloromethane, CCl → fluoromethane, CF + CON1CCN(Cl)CC1: ΔH -13.5 kcal/mol
  broken: F-N in CON1CCN(F)CC1 71.1, C-Cl in chloromethane, CCl 83.6
  formed: F-C in fluoromethane, CF 110.3, N-Cl in CON1CCN(Cl)CC1 57.9

CN(CC=NO)C1CS1 + hydrogen chloride, Cl → ON=CCl + CN(C)C1CS1: ΔH 8.8 kcal/mol
  broken: C-C in CN(CC=NO)C1CS1 89.7, Cl-H in hydrogen chloride, Cl 103.0
  formed: C-Cl in ON=CCl 89.8, C-H in CN(C)C1CS1 94.1

FC=S + hydrogen chloride, Cl → S=CCl + hydrogen fluoride, F: ΔH -1.3 kcal/mol
  broken: C-F in FC=S 111.5, Cl-H in hydrogen chloride, Cl 103.0
  formed: C-Cl in S=CCl 79.5, F-H in hydrogen fluoride, F 136.3

CC#CCC(O)=CCO + methane, C → methanol, CO + CC#CCC=CCO: ΔH 16.3 kcal/mol
  broken: O-C in CC#CCC(O)=CCO 113.4, C-H in methane, C 104.7
  formed: O-C in methanol, CO 91.8, C-H in CC#CCC=CCO 110.0

CC(N=O)[N+](=O)[O-] + ammonia, N → N[N+](=O)[O-] + CCN=O: ΔH 12.3 kcal/mol
  broken: N-C in CC(N=O)[N+](=O)[O-] 25.9, N-H in ammonia, N 107.2
  formed: N-N in N[N+](=O)[O-] 51.5, C-H in CCN=O 69.3